Calculated isomers (isolated molecules, 298.15 K)

C7H7NO3 (±0.5 kcal/mol):

isomer: enthalpy above the lowest of these (kcal/mol)
- O=C(O)c1ccc(CO)cn1: 2.8
- COc1ccc(C(=O)O)cn1: 1.3
- CC(=O)Oc1ccc(O)cn1: 7.5
- COc1ccc(C(=O)O)nc1: 8.6
- COC(=O)c1ccc(O)nc1: 0.0
- COC(=O)c1ccc(O)cn1: 11.4
- CC(=O)Oc1cc(O)ccn1: 4.3
- COc1cc(C(=O)O)ccn1: 3.4

C10H19NO2 (±0.2 kcal/mol):

- CN(/C=C\C(C)(C)C)CCC(=O)O: 5.1
- CN(/C=C/C(C)(C)C)CCC(=O)O: 0.0